## Computed tautomeric equilibria (gas phase, 298.15 K, ±1.7 kJ/mol)

tautomer A,tautomer B,ΔH (A to B) (kJ/mol),ΔG (A to B) (kJ/mol)
OCc1ccc(O)cn1,O=C1C=CC(CO)=NC1,66.8,65.6